A distorted molecule, computed positions (Å) and forces (eV/Å, ±0.009). Atoms in the order of the SMILES, hydrogens last

## C[S@@](=O)[C@H]1C(=O)OC[C@@H]1c1ccco1

Energy above the relaxed shape: 6.186 eV

atom x y z Fx Fy Fz
C1 -2.621 -2.211 -0.975 3.048 4.950 5.629
S2 -0.998 -2.431 -1.392 2.323 4.987 -0.867
O3 -0.830 -1.642 -2.685 0.223 -1.778 1.215
C4 -0.745 -0.760 0.079 7.402 -1.650 -3.194
C5 -0.504 -1.405 1.317 -1.087 0.326 3.851
O6 -1.419 -1.659 2.132 3.097 -0.177 -1.958
O7 0.897 -1.538 1.581 -6.190 -2.350 3.940
C8 1.655 -1.017 0.684 0.648 2.354 -5.520
C9 0.752 -0.022 -0.390 0.600 -7.201 1.537
C10 1.058 1.288 -0.138 -2.967 0.860 4.412
C11 1.412 2.368 -0.762 0.601 1.891 -0.976
C12 1.182 3.476 0.088 0.114 0.546 -0.351
C13 0.636 2.971 1.176 -1.220 3.005 6.336
O14 0.519 1.674 1.204 0.843 -1.646 -2.152
H15 -2.708 -2.360 0.090 -0.366 0.450 0.408
H16 -2.966 -2.929 -1.375 -5.297 -10.085 -4.902
H17 -3.152 -1.477 -1.438 -0.650 3.075 -0.659
H18 -1.392 -0.048 -0.118 -4.073 2.485 -0.517
H19 2.455 -0.539 1.117 1.574 1.820 1.095
H20 2.112 -1.759 0.091 0.403 -1.209 -1.163
H21 1.157 -0.316 -1.367 -0.831 -0.054 -0.056
H22 1.717 2.350 -1.755 0.601 0.210 -1.443
H23 1.327 4.507 0.030 0.491 1.176 -0.750
H24 0.374 3.579 2.317 0.714 -1.990 -3.913